**Calculated geometry (gas phase, Å, at the energy minimum)**

31
C11H19N
H -0.6174 2.7457 -2.1525
H 0.9968 0.6667 -3.6696
H -0.1360 -2.5364 -0.6347
C 0.3210 -1.6005 -0.3288
H -0.6409 1.8957 -0.6022
H 0.8550 0.3857 2.4642
C 0.9024 -0.8276 -1.2465
H 0.9109 -1.1525 -2.2803
C -1.2063 -1.3882 1.6501
H -0.6094 -2.0677 3.6277
C 1.4808 1.5019 -3.1420
H -1.5619 -2.3759 1.3388
C -0.3536 1.8168 -1.6488
H 2.6280 0.4068 -1.1781
C 1.4471 0.8354 0.5175
H 2.5604 1.3719 -3.2050
C 1.5619 0.4898 -0.9365
N 1.0815 1.6173 -1.7524
H 1.8745 1.7884 0.8049
H -0.9341 1.0010 -2.1033
H -2.0960 -0.3766 -0.0564
C -1.2698 -1.3293 3.1716
C -2.1189 -0.3368 1.0323
C 0.2468 -1.2750 1.1321
H -3.1478 -0.4845 1.3601
H -2.2846 -1.5231 3.5186
H 1.2156 2.4199 -3.6651
H -0.9828 -0.3439 3.5401
C 0.8717 0.0547 1.4327
H 0.8144 -2.0436 1.6741
H -1.8093 0.6642 1.3373

Structure: CC(C)[C@@H]1C=C[C@H](N(C)C)C=C1